**Bond lengths and angles (computed, isolated molecules, atoms numbered as in the SMILES, hydrogens last)**

**CCCN(C)C(=O)CCl**

| bond | length (Å) |
| --- | --- |
| C1-C2 | 1.522 |
| C2-C3 | 1.525 |
| C3-N4 | 1.457 |
| N4-C5 | 1.449 |
| N4-C6 | 1.357 |
| C6=O7 | 1.221 |
| C6-C8 | 1.519 |
| C8-Cl9 | 1.787 |
| C1-H10 | 1.089 |
| C1-H11 | 1.090 |
| C1-H12 | 1.089 |
| C2-H13 | 1.092 |
| C2-H14 | 1.091 |
| C3-H15 | 1.092 |
| C3-H16 | 1.086 |
| C5-H17 | 1.089 |
| C5-H18 | 1.084 |
| C5-H19 | 1.091 |
| C8-H20 | 1.086 |
| C8-H21 | 1.082 |

| angle | value (degrees) |
| --- | --- |
| C1-C2-C3 | 112.6 |
| C2-C3-N4 | 112.8 |
| C3-N4-C5 | 116.1 |
| C3-N4-C6 | 118.6 |
| C5-N4-C6 | 124.5 |
| N4-C6-O7 | 123.4 |
| N4-C6-C8 | 117.8 |
| O7-C6-C8 | 118.8 |
| C6-C8-Cl9 | 111.0 |

**O=C(O)CCc1ccncc1**

| bond | length (Å) |
| --- | --- |
| O1=C2 | 1.203 |
| C2-O3 | 1.347 |
| C2-C4 | 1.505 |
| C4-C5 | 1.527 |
| C5-C6 | 1.504 |
| C6:C7 | 1.393 |
| C7:C8 | 1.388 |
| C8:N9 | 1.336 |
| N9:C10 | 1.335 |
| C10:C11 | 1.390 |
| C11:C6 | 1.391 |
| O3-H12 | 0.966 |
| C4-H13 | 1.092 |
| C4-H14 | 1.089 |
| C5-H15 | 1.090 |
| C5-H16 | 1.089 |
| C7-H17 | 1.082 |
| C8-H18 | 1.083 |
| C10-H19 | 1.082 |
| C11-H20 | 1.081 |

| angle | value (degrees) |
| --- | --- |
| O1-C2-O3 | 122.7 |
| O1-C2-C4 | 125.6 |
| O3-C2-C4 | 111.7 |
| C2-C4-C5 | 112.4 |
| C4-C5-C6 | 111.9 |
| C5-C6-C7 | 120.9 |
| C5-C6-C11 | 122.0 |
| C7-C6-C11 | 117.1 |
| C6-C7-C8 | 119.4 |
| C7-C8-N9 | 123.8 |
| C8-N9-C10 | 116.5 |
| N9-C10-C11 | 124.0 |
| C10-C11-C6 | 119.1 |

**O=[N+]([O-])[C@@H]1CCc2nscc2N1[C@@H](O)B(O)O**

| bond | length (Å) |
| --- | --- |
| O1=N2 | 1.221 |
| N2-O3 | 1.215 |
| N2-C4 | 1.566 |
| C4-C5 | 1.522 |
| C5-C6 | 1.525 |
| C6-C7 | 1.494 |
| C7:N8 | 1.316 |
| N8:S9 | 1.641 |
| S9:C10 | 1.704 |
| C10:C11 | 1.374 |
| C11-N12 | 1.398 |
| N12-C13 | 1.439 |
| C13-O14 | 1.431 |
| C13-B15 | 1.606 |
| B15-O16 | 1.350 |
| B15-O17 | 1.350 |
| N12-C4 | 1.411 |
| C11:C7 | 1.428 |
| C4-H18 | 1.088 |
| C5-H19 | 1.091 |
| C5-H20 | 1.086 |
| C6-H21 | 1.093 |
| C6-H22 | 1.088 |
| C10-H23 | 1.077 |
| C13-H24 | 1.095 |
| O14-H25 | 0.961 |
| O16-H26 | 0.962 |
| O17-H27 | 0.962 |

| angle | value (degrees) |
| --- | --- |
| O1-N2-O3 | 125.5 |
| O1-N2-C4 | 118.7 |
| O3-N2-C4 | 115.8 |
| N2-C4-C5 | 106.3 |
| N2-C4-N12 | 110.6 |
| C5-C4-N12 | 114.7 |
| C4-C5-C6 | 110.8 |
| C5-C6-C7 | 108.2 |
| C6-C7-N8 | 123.0 |
| C6-C7-C11 | 120.9 |
| N8-C7-C11 | 116.0 |
| C7-N8-S9 | 109.6 |
| N8-S9-C10 | 95.7 |
| S9-C10-C11 | 108.6 |